## Isomers, computed (isolated molecules, 298.15 K)

### C5H11FO2 (±0.4 kcal/mol)

isomer: relative enthalpy (kcal/mol)
COC(CCF)OC: 2.2
COC(C)(CF)OC: 0.0

### C2H7BO4 (±0.3 kcal/mol)

COOCB(O)O: 85.1
OCOCB(O)O: 25.0
COCOB(O)O: 0.0

### C12H11N5 (±0.7 kcal/mol)

CN(C)c1c2nnccc2cc2ccnnc12: 75.5
C[C@@H](c1cccc2cnnnc12)n1ccnc1: 58.8
C[C@@H](c1cncnn1)n1cc2ccccc2n1: 55.4
CN(c1ccncc1)c1cc2nc[nH]c2cn1: 19.2
C[C@@H](c1ccc2nccnc2c1)c1nc[nH]n1: 17.8
c1ccc2nc(NCc3nnc[nH]3)ccc2c1: 11.9
CNc1nccc2c1nc(C)c1ncncc12: 1.1
N#Cc1ccc(CCc2ncnc(N)n2)cc1: 0.0

### C11H13NO3 (±0.2 kcal/mol)

CN(/C=C\C(=O)O)COc1ccccc1: 6.1
CN(/C=C/C(=O)O)COc1ccccc1: 0.0

### C14H23NOS2 (±0.3 kcal/mol)

O=C(N[C@@H]1CCC[C@@H]2CCS[C@@H]21)[C@@H]1CCCSC1: 1.4
O=C(N[C@@H]1CCC[C@@H]2CCS[C@H]21)[C@@H]1CCCSC1: 0.1
O=C(N[C@@H]1CCC[C@@H]2CCS[C@H]21)[C@H]1CCCSC1: 0.0

### C14H20NP (±0.3 kcal/mol)

CP(C)[C@@H]1C=CCC[C@H]1c1ccc(N)cc1: 0.6
CP(C)[C@@H]1C=CCC[C@@H]1c1ccc(N)cc1: 0.0